A distorted molecule, calculated positions (Å) and forces (kJ/mol/Å, ±0.9). Atoms in the order of the SMILES, hydrogens last

**C=CCC/C(O)=C\CC(C)=O**

Energy above the relaxed shape: 892.4 kJ/mol

atom x y z Fx Fy Fz
C1 -0.635 -0.309 2.540 82.2 -204.6 -278.2
C2 0.384 -0.096 1.552 -372.0 -781.3 350.4
C3 1.490 0.777 1.678 -534.8 365.0 -411.8
C4 1.379 1.429 0.178 -102.9 568.6 394.8
C5 1.762 0.669 -0.913 -397.5 -459.3 -407.8
O6 3.109 0.460 -0.927 55.5 -335.8 -316.5
C7 0.658 -0.054 -1.730 1104.9 290.3 355.6
C8 -0.617 0.193 -1.617 -1049.8 -211.2 -267.7
C9 -1.574 -1.117 -1.316 1022.0 -786.2 348.9
C10 -2.837 -1.363 -0.782 24.7 1023.5 -240.6
O11 -0.708 -2.307 -1.031 -374.9 537.8 -219.1
H12 -1.011 0.509 3.059 -32.8 122.1 146.0
H13 -1.256 -1.346 2.694 150.6 270.2 -98.7
H14 0.459 -1.173 1.024 49.1 269.9 43.7
H15 2.375 0.404 1.745 510.3 -247.9 78.6
H16 1.222 1.518 2.382 34.2 99.0 73.7
H17 2.031 2.335 0.275 -1.7 -54.5 -41.1
H18 0.343 1.986 0.105 171.2 -160.1 -5.1
H19 3.352 -0.358 -1.621 -108.5 318.0 259.8
H20 1.040 -0.590 -2.493 95.9 -189.7 -229.2
H21 -1.013 0.803 -0.929 -67.4 261.4 263.3
H22 -1.273 0.433 -2.543 155.4 49.2 40.4
H23 -3.216 -0.495 -1.500 -174.9 -175.8 70.6
H24 -3.330 -2.153 -0.620 -295.1 -631.7 -15.0
H25 -3.023 -0.778 0.095 56.1 63.1 104.9